## Reaction enthalpies from bond strengths, computed (gas phase, 298.15 K, bond dissociation enthalpies in kJ/mol, from a machine-learned potential, ±2 kJ/mol)

COCN=CCCN + F → NCF + CC=NCOC: ΔH 18.3 kJ/mol
  broken: C-C in COCN=CCCN 304.3, F-H in F 570.3
  formed: C-F in NCF 475.2, C-H in CC=NCOC 381.1